Electron affinities of radicals, calculated (isolated molecules, 298.15 K, ±0.6 kcal/mol)

radical,anion,electron affinity (kcal/mol)
C[C](NC(=O)c1ccccc1)S(C)(=O)=O,C[C-](NC(=O)c1ccccc1)S(C)(=O)=O,43.2
CC([N]C(=O)c1ccccc1)S(C)(=O)=O,CC([N-]C(=O)c1ccccc1)S(C)(=O)=O,85.6
[CH2]S(=O)(=O)C(C)NC(=O)c1ccccc1,[CH2-]S(=O)(=O)C(C)NC(=O)c1ccccc1,59.3
C=CC=C(C(=O)[CH]C(=O)O)C(C)C,C=CC=C(C(=O)[CH-]C(=O)O)C(C)C,79.7
C=CC=C(C(=O)CC([O])=O)C(C)C,C=CC=C(C(=O)CC(=O)[O-])C(C)C,88.0